# Heats of reaction, calculated (isolated molecules, 298.15 K, ±0.6 kcal/mol)

reaction: reaction enthalpy (kcal/mol)
CCCC=CCSC + chlorine, ClCl -> CCC(Cl)C=CCSC + hydrogen chloride, Cl: -31.3
CCCC=CCSC + hydrogen chloride, Cl -> CCCCC(Cl)CSC: -14.2